Reaction thermochemistry, computed (gas phase, 298.15 K, ±0.6 kcal/mol):

reaction: reaction enthalpy (kcal/mol); Gibbs energy of reaction (kcal/mol); log10 K
- ON=CCc1nnsn1 + ClCl ⇌ ON=CC(Cl)c1nnsn1 + Cl: -24.7; -24.1; 17.7
- ON=CN1CCC1S + [H][H] ⇌ ONCN1CCC1S: -10.5; -1.6; 1.2
- ON=CN1CCCCC1 + [H][H] ⇌ ONCN1CCCCC1: -9.9; -0.7; 0.5
- ON=CN1CCCNC1 + ClCl ⇌ ON=CN1CCCNC1Cl + Cl: -35.4; -34.9; 25.6
- ON=COC1CCC1 + ClCl ⇌ ON=COC1CC(Cl)C1 + Cl: -30.9; -30.3; 22.2
- ON=COc1nnon1 + [H][H] ⇌ ONCOc1nnon1: -20.9; -12.0; 8.8
- ON=Cc1cc(O)co1 + O[N+](=O)[O-] ⇌ O=[N+]([O-])c1oc(C=NO)cc1O + O: -31.7; -29.6; 21.7
- ON=Cc1cc[nH]c1 + ClCl ⇌ ON=Cc1cc[nH]c1Cl + Cl: -26.4; -26.5; 19.4
- ON=Cc1cc[nH]n1 + ClCl ⇌ ON=Cc1n[nH]cc1Cl + Cl: -23.9; -23.5; 17.2
- ON=Cc1ccc[nH]1 + ClCl ⇌ ON=Cc1[nH]ccc1Cl + Cl: -27.5; -27.1; 19.8
- ON=Cc1cccnc1 + C ⇌ C=NO + Cc1cccnc1: 8.0; 5.6; -4.1
- ON=Cc1cccnn1 + ClCl ⇌ ON=Cc1nnccc1Cl + Cl: -24.8; -23.6; 17.3